Ladder of single atoms of Si, Si17, calculated:

Start (Å):
Si (-0.05, 0.03, -0.00); Si (0.10, 2.20, 0.06); Si (-0.09, 4.37, 0.03); Si (-0.06, 6.78, 0.02); Si (0.07, 8.91, 0.03); Si (-0.01, 11.19, -0.03); Si (-0.04, 13.37, -0.00); Si (4.72, 0.02, 0.11); Si (4.64, 2.25, 0.05); Si (4.76, 4.42, 0.02); Si (4.78, 6.79, 0.05); Si (4.66, 8.94, -0.02); Si (4.76, 11.24, -0.03); Si (4.73, 13.52, -0.03); Si (2.43, 2.72, -0.07); Si (2.41, 7.03, 0.11); Si (2.33, 11.43, -0.00)

Relaxed: Si17
Energy released: 16.9 eV, ±2%

Relaxed positions (Å):
Si (3.42, 3.89, 2.07); Si (1.32, 3.77, 1.03); Si (-0.60, 3.98, -0.31); Si (1.23, 7.09, -2.46); Si (1.92, 8.69, -0.87); Si (1.14, 9.54, 1.12); Si (1.74, 11.77, 1.62); Si (3.55, 3.47, -0.23); Si (3.42, 3.46, -2.58); Si (3.01, 5.64, -1.68); Si (2.90, 5.83, 0.74); Si (3.41, 8.12, 0.75); Si (5.16, 9.63, 0.88); Si (3.31, 10.08, 2.24); Si (1.35, 3.55, -1.50); Si (0.78, 5.92, -0.41); Si (3.08, 10.79, -0.11)